Isomers (calculated, isolated molecules, 298.15 K)

**C6H9NO4 (±0.2 kcal/mol)**

isomer                      enthalpy above the lowest of these (kcal/mol)
COC(=O)C/C=C\C[N+](=O)[O-]  1.4
COC(=O)C/C=C/C[N+](=O)[O-]  0.0

**C11H14BN3O2 (±0.7 kcal/mol)**

isomer                                 enthalpy above the lowest of these (kcal/mol)
CCOB(OC)c1ccc2nc(C)ncc2n1              7.9
Cc1c2c(cc3n[nH]nc13)C[C@@H](B(O)O)CC2  0.0

**C7H11N3S (±0.2 kcal/mol)**

isomer                       enthalpy above the lowest of these (kcal/mol)
C[C@@H]1C[C@@H]1N(C)c1nncs1  1.1
C[C@@H]1C[C@H]1N(C)c1nncs1   0.0

**C9H17O2P (±0.2 kcal/mol)**

isomer                         enthalpy above the lowest of these (kcal/mol)
CC(C)C(=O)/C=C/[C@@H](O)P(C)C  0.6
CC(C)C(=O)/C=C\[C@@H](O)P(C)C  0.0

**C5H6F4O (±0.2 kcal/mol)**

isomer                        enthalpy above the lowest of these (kcal/mol)
F[C@@H]1CO[C@H](C(F)(F)F)C1   2.2
F[C@@H]1CO[C@@H](C(F)(F)F)C1  0.0

**C4H3ClF3NO2 (±0.2 kcal/mol)**

isomer                  enthalpy above the lowest of these (kcal/mol)
O=C(CC(F)(F)F)O/N=C/Cl  1.8
O=C(CC(F)(F)F)O/N=C\Cl  0.0